Electron affinities of radicals (calculated, isolated molecules, 298.15 K, ±0.5 kcal/mol)

{"radical": "[NH]c1cscn1", "anion": "[NH-]c1cscn1", "electron_affinity_kcal_per_mol": 35.9}
{"radical": "Nc1nc([O])cs1", "anion": "Nc1nc([O-])cs1", "electron_affinity_kcal_per_mol": 43.4}
{"radical": "[NH]c1nc(O)cs1", "anion": "[NH-]c1nc(O)cs1", "electron_affinity_kcal_per_mol": 46.9}
{"radical": "[NH]c1nccs1", "anion": "[NH-]c1nccs1", "electron_affinity_kcal_per_mol": 47.0}
{"radical": "Nc1nc(C[O])cs1", "anion": "Nc1nc(C[O-])cs1", "electron_affinity_kcal_per_mol": 48.4}
{"radical": "Nc1nc([S])cs1", "anion": "Nc1nc([S-])cs1", "electron_affinity_kcal_per_mol": 50.8}
{"radical": "[NH]c1nc(F)cs1", "anion": "[NH-]c1nc(F)cs1", "electron_affinity_kcal_per_mol": 52.6}
{"radical": "[NH]c1nc(CO)cs1", "anion": "[NH-]c1nc(CO)cs1", "electron_affinity_kcal_per_mol": 53.4}
{"radical": "[NH]c1nc(Cl)cs1", "anion": "[NH-]c1nc(Cl)cs1", "electron_affinity_kcal_per_mol": 55.1}
{"radical": "[NH]c1nc(Br)cs1", "anion": "[NH-]c1nc(Br)cs1", "electron_affinity_kcal_per_mol": 56.0}
{"radical": "[NH]c1nc(C=O)cs1", "anion": "[NH-]c1nc(C=O)cs1", "electron_affinity_kcal_per_mol": 58.4}
{"radical": "[O]c1csc(C(=O)O)n1", "anion": "O=C(O)c1nc([O-])cs1", "electron_affinity_kcal_per_mol": 68.8}
{"radical": "O=C(O)c1csc([S])n1", "anion": "O=C(O)c1csc([S-])n1", "electron_affinity_kcal_per_mol": 78.3}
{"radical": "[O]c1nc(C(=O)O)cs1", "anion": "O=C(O)c1csc([O-])n1", "electron_affinity_kcal_per_mol": 79.5}
{"radical": "[O]C(=O)c1csc(O)n1", "anion": "O=C([O-])c1csc(O)n1", "electron_affinity_kcal_per_mol": 84.9}
{"radical": "[O]C(=O)c1csc(S)n1", "anion": "O=C([O-])c1csc(S)n1", "electron_affinity_kcal_per_mol": 86.5}
{"radical": "[O]C(=O)c1nc(O)cs1", "anion": "O=C([O-])c1nc(O)cs1", "electron_affinity_kcal_per_mol": 93.1}